## Computed conformers (isolated molecules, atoms numbered as in the SMILES, hydrogens last, machine-learned potential, ±0.004 eV)

### NC(=O)C[P@H]C(=O)O

conformer	shape	ΔE (eV)
1	H9-N1-C2-O3 -9°; N1-C2-C4-P5 -94°; C2-C4-P5-C6 68°; C4-P5-C6-O7 28°; P5-C6-O8-H14 -175°; hydrogen bond N1-H···O7 2.19 Å	0.000
2	H9-N1-C2-O3 4°; N1-C2-C4-P5 77°; C2-C4-P5-C6 -95°; C4-P5-C6-O7 30°; P5-C6-O8-H14 -176°; hydrogen bond N1-H···O7 2.06 Å	0.022
3	H9-N1-C2-O3 -1°; N1-C2-C4-P5 -120°; C2-C4-P5-C6 -85°; C4-P5-C6-O7 -140°; P5-C6-O8-H14 1°; hydrogen bond O8-H···O3 1.69 Å	0.029
4	H9-N1-C2-O3 -9°; N1-C2-C4-P5 -93°; C2-C4-P5-C6 65°; C4-P5-C6-O7 -146°; P5-C6-O8-H14 171°	0.109

### NC(=O)C[P@H]C=O

conformer	shape	ΔE (eV)
1	H8-N1-C2-O3 -166°; N1-C2-C4-P5 -93°; C2-C4-P5-C6 68°; C4-P5-C6-O7 25°; hydrogen bond N1-H···O7 2.20 Å	0.000
2	H8-N1-C2-O3 1°; N1-C2-C4-P5 74°; C2-C4-P5-C6 -95°; C4-P5-C6-O7 27°; hydrogen bond N1-H···O7 2.08 Å	0.014
3	H8-N1-C2-O3 -177°; N1-C2-C4-P5 136°; C2-C4-P5-C6 168°; C4-P5-C6-O7 26°	0.135
4	H8-N1-C2-O3 176°; N1-C2-C4-P5 102°; C2-C4-P5-C6 53°; C4-P5-C6-O7 -143°	0.160

### NC(=O)C[P@H]CF

conformer	shape	ΔE (eV)
1	H8-N1-C2-O3 5°; N1-C2-C4-P5 -145°; C2-C4-P5-C6 -82°; C4-P5-C6-F7 -49°	0.000
2	H8-N1-C2-O3 -10°; N1-C2-C4-P5 -83°; C2-C4-P5-C6 100°; C4-P5-C6-F7 -47°	0.011
3	H8-N1-C2-O3 -166°; N1-C2-C4-P5 -101°; C2-C4-P5-C6 46°; C4-P5-C6-F7 65°	0.030

### NC(=O)[P@H]CC1CC1

conformer	shape	ΔE (eV)
1	H9-N1-C2-O3 -177°; N1-C2-P4-C5 144°; C2-P4-C5-C6 -58°; P4-C5-C6-C7 -152°	0.000
2	H9-N1-C2-O3 2°; N1-C2-P4-C5 137°; C2-P4-C5-C6 -69°; P4-C5-C6-C7 157°	0.002
3	H9-N1-C2-O3 -167°; N1-C2-P4-C5 174°; C2-P4-C5-C6 81°; P4-C5-C6-C7 79°	0.032
4	H9-N1-C2-O3 -8°; N1-C2-P4-C5 153°; C2-P4-C5-C6 -171°; P4-C5-C6-C7 155°	0.046
5	H9-N1-C2-O3 -8°; N1-C2-P4-C5 150°; C2-P4-C5-C6 -169°; P4-C5-C6-C7 -79°	0.052

### NC(=O)[P@H]CC=O

conformer	shape	ΔE (eV)
1	H8-N1-C2-O3 -1°; N1-C2-P4-C5 150°; C2-P4-C5-C6 -63°; P4-C5-C6-O7 -106°	0.000
2	H8-N1-C2-O3 11°; N1-C2-P4-C5 142°; C2-P4-C5-C6 -58°; P4-C5-C6-O7 -5°	0.019
3	H8-N1-C2-O3 -1°; N1-C2-P4-C5 143°; C2-P4-C5-C6 169°; P4-C5-C6-O7 115°	0.082
4	H8-N1-C2-O3 -6°; N1-C2-P4-C5 157°; C2-P4-C5-C6 -165°; P4-C5-C6-O7 10°	0.087

### NCC[P@H]C(=O)O

conformer	shape	ΔE (eV)
1	H8-N1-C2-C3 -100°; N1-C2-C3-P4 52°; C2-C3-P4-C5 -97°; C3-P4-C5-O6 -138°; P4-C5-O7-H15 3°; hydrogen bond O7-H···N1 1.79 Å	0.000
2	H8-N1-C2-C3 -58°; N1-C2-C3-P4 -180°; C2-C3-P4-C5 61°; C3-P4-C5-O6 35°; P4-C5-O7-H15 -175°	0.046
3	H8-N1-C2-C3 165°; N1-C2-C3-P4 62°; C2-C3-P4-C5 54°; C3-P4-C5-O6 38°; P4-C5-O7-H15 -174°	0.073
4	H8-N1-C2-C3 59°; N1-C2-C3-P4 180°; C2-C3-P4-C5 55°; C3-P4-C5-O6 -140°; P4-C5-O7-H15 174°	0.092
5	H8-N1-C2-C3 -168°; N1-C2-C3-P4 65°; C2-C3-P4-C5 60°; C3-P4-C5-O6 -144°; P4-C5-O7-H15 174°	0.105